Reaction energies, computed (isolated molecules, 298.15 K, from a machine-learned potential, ±0.7 kcal/mol):

reaction                                                             type                                                heat of reaction (kcal/mol)
COC(=O)CC(=O)OCC(F)(F)F + C ⇌ CCC(=O)OC + O=COCC(F)(F)F              exchange of groups with methane                     6.6
COC(=O)CC(=O)OCC(F)(F)F + ClCl ⇌ COC(=O)CC(=O)OC(Cl)C(F)(F)F + Cl    chlorination of a saturated carbon                  -25.3
CS(=O)(=O)C1CCSCN1 + ClCl ⇌ CS(=O)(=O)C1(Cl)CCSCN1 + Cl              chlorination of a saturated carbon                  -28.8
CS(=O)(=O)C1CCSCN1 + ClCl ⇌ CS(=O)(=O)C1NCSCC1Cl + Cl                chlorination of a saturated carbon                  -27.1
OCC1CCCC(O)O1 + ClCl ⇌ OC1CCCC(C(O)Cl)O1 + Cl                        chlorination of a saturated carbon                  -32.5
OCC1CCCC(O)O1 ⇌ O=C1CCCC(CO)O1 + [H][H]                              loss of hydrogen from the alcohol                   8.8
CCc1ccncc1OC(C)=O + ClCl ⇌ CC(=O)Oc1cnccc1C(C)Cl + Cl                chlorination of a saturated carbon                  -29.1
CCc1ccncc1OC(C)=O + ClCl ⇌ CCc1cc(Cl)ncc1OC(C)=O + Cl                chlorination of the aromatic ring                   -30.3
O=Cc1cccc(C(=O)Cc2ccccc2)c1 + NO ⇌ O=Cc1cccc(C(Cc2ccccc2)=NO)c1 + O  oxime formation                                     -10.8
O=Cc1cccc(C(=O)Cc2ccccc2)c1 + C#N ⇌ N#CC(O)(Cc1ccccc1)c1cccc(C=O)c1  addition of hydrogen cyanide to the carbonyl group  -9.6
CC(=O)Oc1nc(Cl)cs1 + O ⇌ CC(=O)O + Oc1nc(Cl)cs1                      hydrolysis of the C(=O)-O bond                      -6.7
CC(=O)Oc1nc(Cl)cs1 + ClCl ⇌ O=C(CCl)Oc1nc(Cl)cs1 + Cl                chlorination of a saturated carbon                  -21.8